Calculated positions (Å), molecules relaxed and distorted. Atoms in the order of the SMILES, hydrogens last

# OCC/C=C(\O)CO

824.9 kJ/mol higher:
atom	x (Å)	y (Å)	z (Å)
O1	-0.001	-2.157	0.319
C2	0.852	-1.822	-0.866
C3	0.122	-0.758	-1.431
C4	0.015	0.607	-0.739
C5	-0.627	0.973	0.177
O6	-1.064	0.153	1.202
C7	-0.239	2.321	1.016
O8	0.093	2.108	2.323
H9	0.471	-2.658	0.953
H10	0.659	-2.795	-1.618
H11	1.624	-1.742	-0.699
H12	0.237	-0.892	-2.532
H13	-0.845	-0.966	-1.450
H14	0.872	1.182	-1.354
H15	-1.022	-0.732	0.893
H16	-1.364	2.694	0.971
H17	0.213	2.928	0.240
H18	-0.360	1.654	2.785

Relaxed:
atom	x (Å)	y (Å)	z (Å)
O1	0.076	-2.216	0.403
C2	0.745	-1.923	-0.830
C3	-0.010	-0.789	-1.497
C4	0.160	0.553	-0.837
C5	-0.427	0.922	0.306
O6	-1.199	0.111	1.082
C7	-0.351	2.294	0.892
O8	0.119	2.271	2.229
H9	0.660	-2.716	0.975
H10	0.738	-2.811	-1.464
H11	1.778	-1.629	-0.636
H12	0.322	-0.724	-2.533
H13	-1.066	-1.070	-1.522
H14	0.780	1.289	-1.328
H15	-0.937	-0.809	0.916
H16	-1.344	2.753	0.848
H17	0.339	2.908	0.318
H18	-0.383	1.585	2.677

# C=CO[C@H](Br)/C=C\F

Relaxed:
atom	x (Å)	y (Å)	z (Å)
C1	-2.023	-1.399	0.484
C2	-0.881	-1.392	1.165
O3	0.298	-0.792	0.814
C4	0.309	-0.003	-0.321
Br5	0.359	-1.128	-1.961
C6	1.530	0.832	-0.303
C7	1.526	2.134	-0.547
F8	0.399	2.795	-0.840
H9	-2.149	-0.945	-0.484
H10	-2.866	-1.912	0.920
H11	-0.763	-1.886	2.116
H12	-0.604	0.577	-0.425
H13	2.467	0.347	-0.078
H14	2.397	2.772	-0.542

29.9 kJ/mol higher:
atom	x (Å)	y (Å)	z (Å)
C1	-2.013	-1.395	0.483
C2	-0.853	-1.398	1.159
O3	0.307	-0.768	0.808
C4	0.303	-0.034	-0.291
Br5	0.368	-1.134	-1.942
C6	1.524	0.836	-0.278
C7	1.488	2.125	-0.567
F8	0.419	2.779	-0.857
H9	-2.083	-0.946	-0.458
H10	-2.877	-1.890	0.913
H11	-0.766	-1.893	2.105
H12	-0.603	0.592	-0.434
H13	2.442	0.356	-0.119
H14	2.428	2.796	-0.569